# Heats of reaction, calculated (gas phase, 298.15 K, machine-learned potential, ±2 kJ/mol)

reaction: heat of reaction (kJ/mol)
NC(O)CC1CC1Cl + hydrogen chloride, Cl ⇌ NC(O)CC1CC1 + chlorine, ClCl: 116.4
NC=CC1CC1 + water, O ⇌ NC(O)CC1CC1: -47.5
CCCCC(N)O ⇌ NC(O)CC1CC1 + hydrogen, [H][H]: 147.1
CC(C)CC(N)O ⇌ NC(O)CC1CC1 + hydrogen, [H][H]: 152.8
CC(N)O + methylcyclopropane, CC1CC1 ⇌ NC(O)CC1CC1 + methane, C: -14.4
NC(O)(Cl)CC1CC1 + hydrogen chloride, Cl ⇌ NC(O)CC1CC1 + chlorine, ClCl: 151.4
NC(=O)CC1CC1 + hydrogen, [H][H] ⇌ NC(O)CC1CC1: -10.0
ethylcyclopropane, CCC1CC1 + NCO ⇌ NC(O)CC1CC1 + methane, C: -32.8
NC=CCCO + water, O ⇌ NC(O)CCCO: -43.9
NC(O)CCC(O)Cl + hydrogen chloride, Cl ⇌ NC(O)CCCO + chlorine, ClCl: 157.2
CC(N)O + 1-propanol, CCCO ⇌ NC(O)CCCO + methane, C: -17.1
NC(O)CC(Cl)CO + hydrogen chloride, Cl ⇌ NC(O)CCCO + chlorine, ClCl: 133.2
1-butanol, CCCCO + NCO ⇌ NC(O)CCCO + methane, C: -36.6
NC(O)CCC=O + hydrogen, [H][H] ⇌ NC(O)CCCO: -70.5
NC(=O)CCCO + hydrogen, [H][H] ⇌ NC(O)CCCO: -1.1
C=CCC(N)O + water, O ⇌ NC(O)CCCO: -36.4